Computed electron affinities of radicals (gas phase, 298.15 K, from a machine-learned potential, ±0.5 kcal/mol)

radical	anion	electron affinity (kcal/mol)
C[N]C(C)c1conn1	C[N-]C(C)c1conn1	31.5
C#CCC(=O)O[CH]C=O	C#CCC(=O)O[CH-]C=O	49.0
C#C[CH]C(=O)OCC=O	C#C[CH-]C(=O)OCC=O	56.2
[C]#CCC(=O)OCC=O	[C-]#CCC(=O)OCC=O	78.2